Enthalpies of isomers (computed, gas phase, 298.15 K)

**C11H12N2O2S2 (±0.3 kcal/mol)**

isomer,enthalpy above the lowest of these (kcal/mol)
CSc1c(Sc2cocn2)ccn1/C=C/CO,0.0
CSc1c(Sc2cocn2)ccn1/C=C\CO,1.8

**C8H10N4O (±0.2 kcal/mol)**

isomer,enthalpy above the lowest of these (kcal/mol)
C#C[C@H]1c2[nH]nnc2NC[C@@H]1OC,0.0
C#C[C@H]1c2[nH]nnc2NC[C@H]1OC,0.8

**C10H22N4O (±0.2 kcal/mol)**

isomer,enthalpy above the lowest of these (kcal/mol)
CC[C@H]1C[C@H](N)[C@](C)(NN)[C@@H](C(N)=O)C1,0.0
CC[C@H]1C[C@H](N)[C@@](C)(NN)[C@@H](C(N)=O)C1,1.3
CC[C@H]1C[C@H](N)[C@@](C)(NN)[C@H](C(N)=O)C1,1.8
CC[C@H]1C[C@H](N)[C@](C)(NN)[C@H](C(N)=O)C1,2.8

**C6H8O4 (±0.5 kcal/mol)**

isomer,enthalpy above the lowest of these (kcal/mol)
COC(=O)[C@H]1COC(=O)C1,0.0
O=C[C@H]1COC(=O)[C@@H]1CO,14.3
CC(=O)C[C@H]1O[C@H]1C(=O)O,24.4
CO[C@H]1C(=O)OC[C@@H]1C=O,27.4
CC(=O)O[C@H]1O[C@@H]1C(C)=O,29.6
O=C1OC[C@H]([C@H]2CO2)[C@H]1O,35.3
O=C(O)C[C@H]1O[C@@H]1[C@H]1CO1,51.4
COC(=O)[C@H]1O[C@@H]1[C@@H]1CO1,64.6

**C12H16SSi (±0.2 kcal/mol)**

isomer,enthalpy above the lowest of these (kcal/mol)
C=C[C@H](Cc1ccccc1)S/C=C/[SiH3],0.0
C=C[C@H](Cc1ccccc1)S/C=C\[SiH3],1.0

**C10H12O4S (±0.7 kcal/mol)**

isomer,enthalpy above the lowest of these (kcal/mol)
CC(=O)O[C@H](CC(=O)O)Cc1cccs1,0.0
COC(=O)[C@H](Cc1cccs1)OC(C)=O,13.6
O=C(CCCO)OC(=O)Cc1cccs1,17.8
CS(=O)(=O)CC(=O)OCc1ccccc1,23.1
COC(=O)[C@H](O)CC(=O)Cc1cccs1,24.2
CS(=O)(=O)CC(=O)[C@H](O)c1ccccc1,29.8
CS(=O)(=O)/C=C(\O)COc1ccccc1,43.7
C[S@](=O)CC(=O)[C@@H](O)Oc1ccccc1,44.7
COc1ccc(CC(=O)S(C)(=O)=O)cc1,45.3
CS(=O)(=O)[C@H](O)/C=C\Oc1ccccc1,51.1
C[S@](=O)[C@@H](O)C(=O)COc1ccccc1,53.5
COc1ccc([C@H]2O[C@@H]2S(C)(=O)=O)cc1,66.2